## Computed electron affinities of radicals (gas phase, 298.15 K, from a machine-learned potential, ±0.02 eV)

| radical | anion | electron affinity (eV) |
| --- | --- | --- |
| COCC[C](C)C(C)=O | COCC[C-](C)C(C)=O | 1.568 |
| NCc1ccc([S])[nH]1 | NCc1ccc([S-])[nH]1 | 1.899 |
| [CH2]C(=O)C(C)CCOC | [CH2-]C(=O)C(C)CCOC | 1.959 |
| [CH2]S(=O)CC(=N)OC | [CH2-]S(=O)CC(=N)OC | 2.130 |
| NCC1=CC=C(S)[N]1 | NCc1ccc(S)[n-]1 | 2.258 |
| COC(=N)[CH]S(C)=O | COC(=N)[CH-]S(C)=O | 2.303 |
| CC(C)(C)CSSC[S] | CC(C)(C)CSSC[S-] | 2.583 |
| NC(=S)[N]c1cccs1 | NC(=S)[N-]c1cccs1 | 2.693 |
| C#C[C]1CC(=O)OC1=O | C#C[C-]1CC(=O)OC1=O | 2.772 |
| [O]Cc1ncns1 | [O-]Cc1ncns1 | 2.793 |
| C#CC1[CH]C(=O)OC1=O | C#CC1[CH-]C(=O)OC1=O | 2.830 |
| [CH2]S(=O)(=O)C=S | [CH2-]S(=O)(=O)C=S | 2.987 |
| [NH]C(=S)Nc1cccs1 | [NH-]C(=S)Nc1cccs1 | 3.216 |
| [C]#CC(=CCl)C1CC1 | [C-]#CC(=CCl)C1CC1 | 3.296 |
| FC1=C[N]N=N1 | Fc1c[n-]nn1 | 3.559 |
| [C]#CC1CC(=O)OC1=O | [C-]#CC1CC(=O)OC1=O | 3.697 |